Conformers of CN(C)[C@@H]1CC[C@H]2CC[C@H]2CS1, computed (isolated molecules, atoms numbered as in the SMILES, hydrogens last, machine-learned potential, ±0.1 kcal/mol):

conformer	shape	energy above the lowest (kcal/mol)
1	C1-N2-C4-C5 -166°	0.00
2	C1-N2-C4-C5 -166°	1.46
3	C1-N2-C4-C5 -162°	3.18
4	C1-N2-C4-C5 -77°	3.24